## Calculated enthalpies of isomers (isolated molecules, 298.15 K)

### C16H23N3O2 (±0.3 kcal/mol)

isomer: ΔH relative to the lowest isomer listed (kcal/mol)
- O/N=C/c1cc(CO[C@@]23CCCC[C@H]2CCNC3)ccn1: 0.0
- O/N=C\c1cc(CO[C@@]23CCCC[C@@H]2CCNC3)ccn1: 3.5
- O/N=C\c1cc(CO[C@@]23CCCC[C@H]2CCNC3)ccn1: 0.8
- O/N=C/c1cc(CO[C@@]23CCCC[C@@H]2CCNC3)ccn1: 1.7

### C4H10N2O (±0.17 kcal/mol)

- CN(C)C/C=N/O: 0.0
- CN(C)C/C=N\O: 0.5

### C14H21NO4 (±0.3 kcal/mol)

- C=C[C@@H]1OCC[C@@]2(C(N)=O)[C@@H]1OC[C@@H](C)[C@H]2C(C)=O: 1.0
- C=C[C@@H]1OCC[C@@]2(C(N)=O)[C@@H]1OC[C@@H](C)[C@@H]2C(C)=O: 1.9
- C=C[C@@H]1OCC[C@@]2(C(N)=O)[C@@H]1OC[C@H](C)[C@@H]2C(C)=O: 0.0
- C=C[C@@H]1OCC[C@@]2(C(N)=O)[C@H](C(C)=O)[C@H](C)CO[C@@H]12: 1.4

### C7H7NO (±0.4 kcal/mol)

- C#C[C@@H](C#N)CC(C)=O: 1.6
- C#CC[C@@H](C#N)C(C)=O: 0.0
- CC#CC[C@@H](C#N)C=O: 3.7
- C#CCC[C@@H](C#N)C=O: 5.9
- C#C[C@@H](CC#CC)N=O: 83.6
- C#CCC[C@@H](C#C)N=O: 86.7
- C#CC[C@@H](C#N)CC=O: 4.3
- C#C[C@@H](C#N)C[C@H]1CO1: 30.3

### C10H17F3O2 (±0.2 kcal/mol)

- CO[C@@H]1[C@@H](C)CCCC[C@H]1OC(F)(F)F: 1.2
- CO[C@@H]1[C@H](C)CCCC[C@@H]1OC(F)(F)F: 0.0
- CO[C@H]1[C@@H](OC(F)(F)F)CCCC[C@@H]1C: 2.4
- CO[C@@H]1[C@@H](OC(F)(F)F)CCCC[C@@H]1C: 0.5

### C7H10N2OSi (±0.5 kcal/mol)

- NC(=O)C[SiH2]c1ccncc1: 0.0
- O=N[C@@H]([SiH3])Cc1ccncc1: 74.2
- C[Si](C)(C)c1coc(C#N)n1: 7.5
- O=N[C@@H](C[SiH3])c1ccncc1: 73.5
- C#Cc1onnc1[Si](C)(C)C: 66.9
- NC(=O)[SiH2]Cc1ccncc1: 4.8
- C[Si](C)(C)C#Cc1nnco1: 40.6
- C#Cc1nnoc1[Si](C)(C)C: 65.3